Enthalpies of isomers of C7H10OS (computed, gas phase, 298.15 K, machine-learned potential, ±0.8 kJ/mol)

{"isomer": "C=C/C=C/O[C@@H](S)C=C", "delta_h_relative_to_the_lowest_isomer_listed_kj_per_mol": 0}
{"isomer": "C=C/C=C\\O[C@@H](S)C=C", "delta_h_relative_to_the_lowest_isomer_listed_kj_per_mol": 0}